Calculated isomers (gas phase, 298.15 K)

C6H9NO (±0.8 kJ/mol):

isomer	enthalpy above the lowest of these (kJ/mol)
C#C[C@@H]1N[C@H]1CCO	0.0
C#C[C@@H]1N[C@@H]1CCO	6.7

C12H20O2 (±1 kJ/mol):

isomer	enthalpy above the lowest of these (kJ/mol)
C=C[C@@H](OC/C=C/CC(C)=O)C(C)C	0.0
C=C[C@@H](OC/C=C\CC(C)=O)C(C)C	4.0

C7H12OSi (±1.7 kJ/mol):

isomer	enthalpy above the lowest of these (kJ/mol)
C[Si](C)(C)c1ccoc1	0.0
C[Si](C)(C)c1ccco1	0.0
CC(C)c1ccc([SiH3])o1	108.3
CC#C[SiH2]CCC(C)=O	158.3
C#CC[SiH2]OCC(=C)C	172.3
CC#CC[SiH2]CC(C)=O	173.4

C10H19N3O (±3 kJ/mol):

isomer	enthalpy above the lowest of these (kJ/mol)
NC(=O)[C@@H]1CCC[C@@H]2CCCN[C@H]2N1	0.0
CC(C)N(C(=O)NC1(N)CC1)C1CC1	166.7
CC(C)N(N)c1conc1C(C)(C)C	291.2

C5H3N7O (±1 kJ/mol):

isomer	enthalpy above the lowest of these (kJ/mol)
c1ncc(/N=N/c2cnon2)nn1	0.0
c1ncc(/N=N\c2cnon2)nn1	39.9

C11H18N2O3S2 (±1.2 kJ/mol):

isomer	enthalpy above the lowest of these (kJ/mol)
C[C@@H](c1ncns1)[C@H]1CC[C@@H](OCS(C)(=O)=O)C1	0.0
C[C@@H](c1ncns1)[C@@H]1CC[C@H](OCS(C)(=O)=O)C1	1.8
C[C@@H](c1ncns1)[C@H]1CC[C@H](OCS(C)(=O)=O)C1	1.9
C[C@@H](c1ncns1)[C@@H]1CC[C@@H](OCS(C)(=O)=O)C1	2.8